Enthalpies of homolysis, calculated (gas phase, 298.15 K, ±0.5 kcal/mol):

CC#CN1C=CNC=C1

{"bond": "N-H", "radicals_formed": "CC#CN1C=C[N]C=C1 + hydrogen atom ([H])", "enthalpy_of_homolysis_kcal_per_mol": 63.0}
{"bond": "C-N", "radicals_formed": "[C]#CC + C1=CNC=C[N]1", "enthalpy_of_homolysis_kcal_per_mol": 78.3}
{"bond": "C-H", "radicals_formed": "[CH2]C#CN1C=CNC=C1 + hydrogen atom ([H])", "enthalpy_of_homolysis_kcal_per_mol": 87.0}
{"bond": "C-C", "radicals_formed": "methyl radical ([CH3]) + [C]#CN1C=CNC=C1", "enthalpy_of_homolysis_kcal_per_mol": 96.7}
{"bond": "C-H", "radicals_formed": "CC#CN1C=[C]NC=C1 + hydrogen atom ([H])", "enthalpy_of_homolysis_kcal_per_mol": 100.4}
{"bond": "C-H", "radicals_formed": "CC#CN1[C]=CNC=C1 + hydrogen atom ([H])", "enthalpy_of_homolysis_kcal_per_mol": 102.8}

CC(=O)N1C=CNC=C1

{"bond": "C-N", "radicals_formed": "acetyl radical (C[C]=O) + C1=CNC=C[N]1", "enthalpy_of_homolysis_kcal_per_mol": 59.7}
{"bond": "N-H", "radicals_formed": "CC(=O)N1C=C[N]C=C1 + hydrogen atom ([H])", "enthalpy_of_homolysis_kcal_per_mol": 66.9}
{"bond": "C-C", "radicals_formed": "methyl radical ([CH3]) + O=[C]N1C=CNC=C1", "enthalpy_of_homolysis_kcal_per_mol": 88.3}
{"bond": "C-H", "radicals_formed": "[CH2]C(=O)N1C=CNC=C1 + hydrogen atom ([H])", "enthalpy_of_homolysis_kcal_per_mol": 97.5}
{"bond": "C-H", "radicals_formed": "CC(=O)N1[C]=CNC=C1 + hydrogen atom ([H])", "enthalpy_of_homolysis_kcal_per_mol": 104.0}
{"bond": "C-H", "radicals_formed": "CC(=O)N1C=[C]NC=C1 + hydrogen atom ([H])", "enthalpy_of_homolysis_kcal_per_mol": 105.1}